Calculated proton affinities (gas phase, 298.15 K, from a machine-learned potential, ±0.6 kcal/mol)

COc1ccc(C2CC=CC(=O)C2)cc1:

| ion formed | atom | proton affinity (kcal/mol) |
| --- | --- | --- |
| COc1ccc(C2CC=CC(=[OH+])C2)cc1 | O | 209.3 |
| C[OH+]c1ccc(C2CC=CC(=O)C2)cc1 | O | 187.5 |

COC(=O)COCOCC(F)(F)F:

| ion formed | atom | proton affinity (kcal/mol) |
| --- | --- | --- |
| COC(=[OH+])COCOCC(F)(F)F | O | 203.8 |
| COC(=O)C[OH+]COCC(F)(F)F | O | 192.7 |
| C[OH+]C(=O)COCOCC(F)(F)F | O | 188.0 |

O=C(Nc1ccccc1)C1CCOCO1:

| ion formed | atom | proton affinity (kcal/mol) |
| --- | --- | --- |
| [OH+]=C(Nc1ccccc1)C1CCOCO1 | O | 212.9 |

ON1CCOC(c2ccccc2)C1:

| ion formed | atom | proton affinity (kcal/mol) |
| --- | --- | --- |
| O[NH+]1CCOC(c2ccccc2)C1 | N | 215.1 |
| ON1CC[OH+]C(c2ccccc2)C1 | O | 200.9 |

CNC1Cc2snnc21:

| ion formed | atom | proton affinity (kcal/mol) |
| --- | --- | --- |
| C[NH2+]C1Cc2snnc21 | N | 216.9 |
| CNC1Cc2sn[nH+]c21 | N | 212.2 |
| CNC1Cc2s[nH+]nc21 | N | 208.9 |